# Reaction enthalpies from bond strengths (computed, gas phase, 298.15 K, bond dissociation enthalpies in kJ/mol, ±2 kJ/mol)

NC(=O)C1CCCCC1c1ccccc1 + ClCl -> NC(=O)C1CCCCC1c1ccccc1Cl + Cl: ΔH -118.9 kJ/mol
  broken: C-H in NC(=O)C1CCCCC1c1ccccc1 467.0, Cl-Cl in ClCl 242.0
  formed: C-Cl in NC(=O)C1CCCCC1c1ccccc1Cl 396.8, H-Cl in Cl 431.1

NC1CCCCC1C1CC1 + ClCl -> ClC1CCCCC1C1CC1 + NCl: ΔH -10.6 kJ/mol
  broken: C-N in NC1CCCCC1C1CC1 364.2, Cl-Cl in ClCl 242.0
  formed: C-Cl in ClC1CCCCC1C1CC1 360.4, N-Cl in NCl 256.4

NC1CCCCC1C=O + OO -> O + NC1CCCCC1C(=O)O: ΔH -372.1 kJ/mol
  broken: H-C in NC1CCCCC1C=O 374.3, O-O in OO 209.5
  formed: H-O in O 496.4, C-O in NC1CCCCC1C(=O)O 459.5